Bond strengths of CCOC(=O)C(N)[N+](=O)[O-] (computed, gas phase, 298.15 K, machine-learned potential, ±0.5 kcal/mol)

bond: radicals formed, bond dissociation enthalpy (kcal/mol)
C-C: [CH3] (methyl radical) + [CH2]OC(=O)C(N)[N+](=O)[O-], 91.7
C-O: [CH2]C (ethyl radical) + NC(C([O])=O)[N+](=O)[O-], 94.3
C-O: CC[O] + NC([C]=O)[N+](=O)[O-], 102.8
C-C: CCO[C]=O + N[CH][N+](=O)[O-], 74.0
C-N: CCOC(=O)[CH][N+](=O)[O-] + [NH2] (amino radical), 90.5
C-H: [CH2]COC(=O)C(N)[N+](=O)[O-] + [H] (hydrogen atom), 103.1
C-H: C[CH]OC(=O)C(N)[N+](=O)[O-] + [H] (hydrogen atom), 98.6
C-H: CCOC(=O)[C](N)[N+](=O)[O-] + [H] (hydrogen atom), 81.7
N-H: CCOC(=O)C([NH])[N+](=O)[O-] + [H] (hydrogen atom), 105.6
C-N: CCOC(=O)[CH]N + O=[N+][O-], 42.1